Calculated electron affinities of radicals (gas phase, 298.15 K, ±0.02 eV)

radical: anion; electron affinity (eV)
CN(C)c1ccc(C([NH])=O)[nH]1: CN(C)c1ccc(C([NH-])=O)[nH]1; 2.784
CN(C)C1=CC=C(C(N)=O)[N]1: CN(C)c1ccc(C(N)=O)[n-]1; 2.053
[CH2]S(=O)(=O)c1cccs1: [CH2-]S(=O)(=O)c1cccs1; 2.447
C=CCOC(=O)c1cccc([N]C(C)=O)c1: C=CCOC(=O)c1cccc([N-]C(C)=O)c1; 2.933
[CH2]C(=O)Nc1cccc(C(=O)OCC=C)c1: C=CCOC(=O)c1cccc(NC([CH2-])=O)c1; 2.093
[CH2]C(=O)Oc1ccc(CCO)o1: [CH2-]C(=O)Oc1ccc(CCO)o1; 2.374
CC(=O)Oc1ccc(CC[O])o1: CC(=O)Oc1ccc(CC[O-])o1; 2.131
C=CCC1=CCCC1[CH]C#N: C=CCC1=CCCC1[CH-]C#N; 1.618